Distorted molecules, calculated positions (Å) and forces (eV/Å, ±0.009). Atoms in the order of the SMILES, hydrogens last

## C=C(CF)CO/C=C\[Si](C)(C)C

Energy above the relaxed shape: 6.73 eV

atom x y z Fx Fy Fz
C1 -0.98 3.59 1.62 -3.58 15.94 -1.17
C2 -0.61 2.46 1.57 -8.75 -6.96 -3.63
C3 0.33 1.95 2.20 15.42 -5.95 5.68
F4 1.44 2.94 2.73 -2.45 -1.70 -0.98
C5 -1.67 1.37 1.34 -0.80 0.96 -6.59
O6 -1.22 0.36 0.35 0.03 1.35 0.82
C7 -0.82 0.91 -0.88 4.00 -11.30 3.59
C8 -0.02 -0.01 -1.53 -1.85 6.97 -4.18
Si9 0.60 -1.58 -1.19 0.00 -4.68 1.47
C10 -0.80 -2.93 -0.84 -1.56 4.27 -3.10
C11 1.57 -2.28 -2.61 3.23 0.29 -0.66
C12 1.60 -1.53 0.39 1.46 3.14 -3.36
H13 -0.22 4.40 1.97 -1.43 -1.44 -0.39
H14 -1.95 4.15 1.16 2.15 -2.10 1.13
H15 0.26 1.23 3.02 -1.04 0.76 0.48
H16 1.00 1.25 1.58 -0.67 1.16 0.21
H17 -2.13 0.87 2.12 -0.23 -1.10 2.21
H18 -2.53 1.75 0.68 0.93 0.56 1.65
H19 -1.13 1.75 -1.15 -2.61 7.16 -2.19
H20 0.20 0.53 -2.60 -0.20 -1.71 2.27
H21 -0.50 -3.90 -0.70 0.59 -1.78 0.84
H22 -1.47 -2.42 -0.12 0.27 -0.97 0.09
H23 -1.43 -2.91 -1.84 1.12 -0.13 1.87
H24 2.45 -1.52 -2.86 -1.26 -1.41 0.68
H25 2.08 -3.32 -2.45 -1.12 2.00 -0.13
H26 1.08 -2.28 -3.57 -0.55 -0.31 -0.05
H27 1.91 -2.45 0.60 1.49 -4.62 0.59
H28 0.95 -1.36 1.17 -0.67 1.64 1.62
H29 2.60 -0.99 0.15 -1.91 -0.03 1.21

## O[C@@H](CS)c1ccc(Cl)cc1

Energy above the relaxed shape: 2.43 eV

atom x y z Fx Fy Fz
O1 0.45 -1.40 -1.97 -2.70 5.69 1.09
C2 -0.09 -1.28 -0.63 1.64 2.90 -0.60
C3 0.88 -1.91 0.28 0.16 -0.36 4.90
S4 1.25 -3.63 0.06 -0.58 -1.70 -0.81
C5 -0.23 0.25 -0.18 -0.85 -3.93 -0.74
C6 -1.20 0.58 0.79 5.31 -1.96 -5.43
C7 -1.30 1.80 1.12 -3.46 7.21 4.95
C8 -0.57 2.82 0.59 3.69 0.61 -3.99
Cl9 -0.70 4.48 1.01 -0.39 -0.08 0.39
C10 0.42 2.54 -0.49 -2.39 -2.54 2.76
C11 0.58 1.12 -0.82 -1.69 5.00 2.07
H12 0.75 -2.22 -1.99 2.05 -5.45 -0.54
H13 -1.05 -1.71 -0.57 -1.26 -0.81 0.04
H14 1.91 -1.44 0.35 -1.30 -0.14 -0.41
H15 0.47 -1.93 1.43 0.78 0.74 -2.56
H16 -0.04 -4.17 0.11 1.03 0.65 0.04
H17 -1.71 -0.11 1.21 -3.54 -4.73 2.72
H18 -2.06 2.10 1.95 1.33 -0.48 -1.49
H19 0.99 3.32 -0.92 0.31 0.48 -0.30
H20 1.22 0.89 -1.56 1.86 -1.09 -2.09

## C/N=C(\CCC#N)C(C)=O

Energy above the relaxed shape: 1.22 eV

atom x y z Fx Fy Fz
C1 0.00 2.33 0.10 0.02 0.01 0.05
N2 0.40 1.17 -0.67 0.15 -0.62 -0.14
C3 0.49 0.03 -0.10 0.01 -0.75 0.46
C4 0.22 -0.30 1.35 -0.09 0.27 0.12
C5 -1.10 -1.06 1.53 0.01 0.05 0.00
C6 -2.25 -0.25 1.11 0.09 -0.07 0.02
N7 -3.13 0.42 0.78 -0.07 0.05 -0.02
C8 0.92 -1.26 -0.91 -1.43 17.37 -8.29
C9 1.17 -0.87 -2.42 0.03 -0.97 0.74
O10 1.00 -2.24 -0.47 1.34 -15.12 6.83
H11 0.02 3.20 -0.54 0.00 0.00 0.00
H12 0.67 2.51 0.95 -0.02 0.00 -0.02
H13 -1.02 2.21 0.49 -0.01 0.00 0.00
H14 0.21 0.60 1.95 0.00 -0.02 0.10
H15 1.02 -0.95 1.71 0.03 -0.01 0.04
H16 -1.24 -1.33 2.57 -0.01 -0.02 -0.01
H17 -1.08 -1.98 0.94 -0.04 -0.02 0.01
H18 0.28 -0.45 -2.89 -0.06 -0.09 0.21
H19 1.45 -1.80 -2.90 0.06 0.02 -0.31
H20 1.96 -0.12 -2.53 0.00 -0.08 0.22